Conformers, computed (gas phase, atoms numbered as in the SMILES, hydrogens last, from a machine-learned potential, ±0.1 kcal/mol):

OCc1ccc(Br)nc1

conformer: shape, ΔE (kcal/mol)
1: H10-O1-C2-C3 -60°; O1-C2-C3-C4 -51°, 0.00
2: H10-O1-C2-C3 176°; O1-C2-C3-C4 -22°, 0.66
3: H10-O1-C2-C3 -180°; O1-C2-C3-C4 178°, 1.12

OCc1ccc(C2CC2)nc1

1: H12-O1-C2-C3 -55°; O1-C2-C3-C4 -57°; C5-C6-C7-C8 144°, 0.00
2: H12-O1-C2-C3 179°; O1-C2-C3-C4 -5°; C5-C6-C7-C8 146°, 1.10
3: H12-O1-C2-C3 -56°; O1-C2-C3-C4 -55°; C5-C6-C7-C8 -34°, 1.71
4: H12-O1-C2-C3 177°; O1-C2-C3-C4 -22°; C5-C6-C7-C8 -35°, 2.78

OCc1ccc(Cc2ccccc2)cn1

1: H16-O1-C2-C3 -1°; O1-C2-C3-C4 180°; C5-C6-C7-C8 -53°; C6-C7-C8-C9 -62°; hydrogen bond O1-H···N15 1.98 Å, 0.00
2: H16-O1-C2-C3 1°; O1-C2-C3-C4 178°; C5-C6-C7-C8 -60°; C6-C7-C8-C9 -60°; hydrogen bond O1-H···N15 1.98 Å, 0.01
3: H16-O1-C2-C3 0°; O1-C2-C3-C4 180°; C5-C6-C7-C8 -61°; C6-C7-C8-C9 -66°; hydrogen bond O1-H···N15 1.98 Å, 0.04
4: H16-O1-C2-C3 3°; O1-C2-C3-C4 177°; C5-C6-C7-C8 44°; C6-C7-C8-C9 -118°; hydrogen bond O1-H···N15 1.98 Å, 0.05
5: H16-O1-C2-C3 2°; O1-C2-C3-C4 179°; C5-C6-C7-C8 119°; C6-C7-C8-C9 -64°; hydrogen bond O1-H···N15 1.97 Å, 0.66